## Conformers (computed, isolated molecules, atoms numbered as in the SMILES, hydrogens last, ±0.4 kJ/mol)

### CC(=O)N[C@@H](Br)C[N+](=O)[O-]

{"conformer": "1", "shape": "C1-C2-N4-C5 -169°; C2-N4-C5-Br6 85°; N4-C5-C7-N8 -66°; C5-C7-N8-O9 45°; hydrogen bond N4-H···O9 2.14 Å", "relative_energy_kj_per_mol": 0.0}
{"conformer": "2", "shape": "C1-C2-N4-C5 172°; C2-N4-C5-Br6 -65°; N4-C5-C7-N8 60°; C5-C7-N8-O9 43°", "relative_energy_kj_per_mol": 9.3}
{"conformer": "3", "shape": "C1-C2-N4-C5 167°; C2-N4-C5-Br6 -72°; N4-C5-C7-N8 161°; C5-C7-N8-O9 144°", "relative_energy_kj_per_mol": 12.3}
{"conformer": "4", "shape": "C1-C2-N4-C5 15°; C2-N4-C5-Br6 76°; N4-C5-C7-N8 -68°; C5-C7-N8-O9 -133°; hydrogen bond N4-H···O10 2.14 Å", "relative_energy_kj_per_mol": 14.3}
{"conformer": "5", "shape": "C1-C2-N4-C5 -176°; C2-N4-C5-Br6 157°; N4-C5-C7-N8 177°; C5-C7-N8-O9 138°", "relative_energy_kj_per_mol": 15.1}

### CC(=O)N[C@@H](Br)C[Si](C)(C)C

{"conformer": "1", "shape": "C1-C2-N4-C5 -174°; C2-N4-C5-Br6 93°; N4-C5-C7-Si8 62°; C5-C7-Si8-C9 40°", "relative_energy_kj_per_mol": 0.0}
{"conformer": "2", "shape": "C1-C2-N4-C5 -170°; C2-N4-C5-Br6 82°; N4-C5-C7-Si8 174°; C5-C7-Si8-C9 -32°", "relative_energy_kj_per_mol": 3.1}
{"conformer": "3", "shape": "C1-C2-N4-C5 13°; C2-N4-C5-Br6 75°; N4-C5-C7-Si8 62°; C5-C7-Si8-C9 -80°", "relative_energy_kj_per_mol": 3.6}
{"conformer": "4", "shape": "C1-C2-N4-C5 15°; C2-N4-C5-Br6 74°; N4-C5-C7-Si8 174°; C5-C7-Si8-C9 91°", "relative_energy_kj_per_mol": 7.5}
{"conformer": "5", "shape": "C1-C2-N4-C5 169°; C2-N4-C5-Br6 -73°; N4-C5-C7-Si8 57°; C5-C7-Si8-C9 -75°", "relative_energy_kj_per_mol": 10.0}

### CC(=O)NC[C@@H](Br)[C@@H]1CO1

{"conformer": "1", "shape": "C1-C2-N4-C5 170°; C2-N4-C5-C6 -74°; N4-C5-C6-Br7 176°; C5-C6-C8-C9 147°", "relative_energy_kj_per_mol": 0.0}
{"conformer": "2", "shape": "C1-C2-N4-C5 -172°; C2-N4-C5-C6 73°; N4-C5-C6-Br7 60°; C5-C6-C8-C9 144°", "relative_energy_kj_per_mol": 0.7}
{"conformer": "3", "shape": "C1-C2-N4-C5 177°; C2-N4-C5-C6 -118°; N4-C5-C6-Br7 172°; C5-C6-C8-C9 140°; hydrogen bond N4-H···O10 2.25 Å", "relative_energy_kj_per_mol": 1.9}
{"conformer": "4", "shape": "C1-C2-N4-C5 -174°; C2-N4-C5-C6 76°; N4-C5-C6-Br7 61°; C5-C6-C8-C9 33°", "relative_energy_kj_per_mol": 3.9}
{"conformer": "5", "shape": "C1-C2-N4-C5 177°; C2-N4-C5-C6 -93°; N4-C5-C6-Br7 -63°; C5-C6-C8-C9 -98°", "relative_energy_kj_per_mol": 4.2}

### CC(=O)NC[C@@H](Br)[C@H]1CO1

{"conformer": "1", "shape": "C1-C2-N4-C5 174°; C2-N4-C5-C6 -82°; N4-C5-C6-Br7 169°; C5-C6-C8-C9 -47°", "relative_energy_kj_per_mol": 0.0}
{"conformer": "2", "shape": "C1-C2-N4-C5 -173°; C2-N4-C5-C6 75°; N4-C5-C6-Br7 65°; C5-C6-C8-C9 91°", "relative_energy_kj_per_mol": 0.4}
{"conformer": "3", "shape": "C1-C2-N4-C5 177°; C2-N4-C5-C6 -95°; N4-C5-C6-Br7 -62°; C5-C6-C8-C9 90°", "relative_energy_kj_per_mol": 0.7}
{"conformer": "4", "shape": "C1-C2-N4-C5 -173°; C2-N4-C5-C6 71°; N4-C5-C6-Br7 63°; C5-C6-C8-C9 -139°", "relative_energy_kj_per_mol": 2.8}
{"conformer": "5", "shape": "C1-C2-N4-C5 -180°; C2-N4-C5-C6 92°; N4-C5-C6-Br7 173°; C5-C6-C8-C9 94°", "relative_energy_kj_per_mol": 4.2}

### CC(=O)NC[C@@H](Br)CF

{"conformer": "1", "shape": "C1-C2-N4-C5 -177°; C2-N4-C5-C6 73°; N4-C5-C6-Br7 63°; C5-C6-C8-F9 -55°", "relative_energy_kj_per_mol": 0.0}
{"conformer": "2", "shape": "C1-C2-N4-C5 -175°; C2-N4-C5-C6 77°; N4-C5-C6-Br7 61°; C5-C6-C8-F9 61°", "relative_energy_kj_per_mol": 1.2}
{"conformer": "3", "shape": "C1-C2-N4-C5 -177°; C2-N4-C5-C6 -75°; N4-C5-C6-Br7 -177°; C5-C6-C8-F9 -50°", "relative_energy_kj_per_mol": 2.2}
{"conformer": "4", "shape": "C1-C2-N4-C5 -177°; C2-N4-C5-C6 -75°; N4-C5-C6-Br7 -178°; C5-C6-C8-F9 -50°", "relative_energy_kj_per_mol": 3.2}
{"conformer": "5", "shape": "C1-C2-N4-C5 -173°; C2-N4-C5-C6 76°; N4-C5-C6-Br7 64°; C5-C6-C8-F9 176°", "relative_energy_kj_per_mol": 3.8}

### CC(=O)NC[C@@H](O)Br

{"conformer": "1", "shape": "C1-C2-N4-C5 -179°; C2-N4-C5-C6 66°; N4-C5-C6-O7 -75°; C5-C6-O7-H16 31°; hydrogen bond O7-H···O3 1.76 Å", "relative_energy_kj_per_mol": 0.0}
{"conformer": "2", "shape": "C1-C2-N4-C5 -175°; C2-N4-C5-C6 -82°; N4-C5-C6-O7 54°; C5-C6-O7-H16 22°; hydrogen bond O7-H···O3 1.92 Å", "relative_energy_kj_per_mol": 5.8}
{"conformer": "3", "shape": "C1-C2-N4-C5 170°; C2-N4-C5-C6 130°; N4-C5-C6-O7 -57°; C5-C6-O7-H16 41°", "relative_energy_kj_per_mol": 13.0}
{"conformer": "4", "shape": "C1-C2-N4-C5 173°; C2-N4-C5-C6 -73°; N4-C5-C6-O7 179°; C5-C6-O7-H16 -172°", "relative_energy_kj_per_mol": 13.1}
{"conformer": "5", "shape": "C1-C2-N4-C5 -175°; C2-N4-C5-C6 78°; N4-C5-C6-O7 62°; C5-C6-O7-H16 -174°", "relative_energy_kj_per_mol": 14.4}